Calculated deprotonation enthalpies (gas phase, 298.15 K, ±0.5 kcal/mol)

CCOc1cnc(C(F)F)cc1CO:

| ion formed | atom | deprotonation enthalpy (kcal/mol) |
| --- | --- | --- |
| CCOc1cnc(C(F)F)cc1C[O-] | O | 362.9 |

CCOc1cnc(N)s1:

| ion formed | atom | deprotonation enthalpy (kcal/mol) |
| --- | --- | --- |
| CCOc1cnc([NH-])s1 | N | 356.2 |

CCOc1cnc(O)s1:

| ion formed | atom | deprotonation enthalpy (kcal/mol) |
| --- | --- | --- |
| CCOc1cnc([O-])s1 | O | 333.0 |

CCOc1cnc(S)o1:

| ion formed | atom | deprotonation enthalpy (kcal/mol) |
| --- | --- | --- |
| CCOc1cnc([S-])o1 | S | 332.6 |

CCOc1cnc[nH]1:

| ion formed | atom | deprotonation enthalpy (kcal/mol) |
| --- | --- | --- |
| CCOc1cnc[n-]1 | N | 346.5 |

CCOc1cncc(C(c2ccc3cnccc3c2)S(N)(=O)=O)c1:

| ion formed | atom | deprotonation enthalpy (kcal/mol) |
| --- | --- | --- |
| CCOc1cncc(C(c2ccc3cnccc3c2)S([NH-])(=O)=O)c1 | N | 331.6 |
| CCOc1cncc([C-](c2ccc3cnccc3c2)S(N)(=O)=O)c1 | C | 338.4 |